# Reaction energies, computed (gas phase, 298.15 K, ±3 kJ/mol)

{"reaction": "C=Cc1cccc([SiH3])c1 + chlorine (ClCl) -> C=Cc1cc([SiH3])cc(Cl)c1 + hydrogen chloride (Cl)", "reaction_enthalpy_kj_per_mol": -123.3, "delta_g_kj_per_mol": -121.4, "log10_k": 21.3}
{"reaction": "C=Cc1cccc([SiH3])c1 + water (O) -> CC(O)c1cccc([SiH3])c1", "reaction_enthalpy_kj_per_mol": -41.4, "delta_g_kj_per_mol": 6.0, "log10_k": -1.1}
{"reaction": "C=Cc1cccc([SiH3])c1 + nitric acid (O[N+](=O)[O-]) -> C=Cc1cc([SiH3])ccc1[N+](=O)[O-] + water (O)", "reaction_enthalpy_kj_per_mol": -110.7, "delta_g_kj_per_mol": -103.5, "log10_k": 18.1}
{"reaction": "C=Cc1cccc([SiH3])c1 + 1,3-butadiene (C=CC=C) -> [SiH3]c1cccc(C2CC=CCC2)c1", "reaction_enthalpy_kj_per_mol": -157.3, "delta_g_kj_per_mol": -94.6, "log10_k": 16.6}
{"reaction": "CC#Cc1cccc(-c2ccc(C#N)cc2)c1 + nitric acid (O[N+](=O)[O-]) -> CC#Cc1cccc(-c2ccc(C#N)c([N+](=O)[O-])c2)c1 + water (O)", "reaction_enthalpy_kj_per_mol": -99.2, "delta_g_kj_per_mol": -91.9, "log10_k": 16.1}
{"reaction": "CC#Cc1cccc(-c2ccc(C#N)cc2)c1 + methane (C) -> propyne (C#CC) + Cc1cccc(-c2ccc(C#N)cc2)c1", "reaction_enthalpy_kj_per_mol": 31.1, "delta_g_kj_per_mol": 26.5, "log10_k": -4.7}
{"reaction": "CC#Cc1cccc(-c2ccc(C#N)cc2)c1 + chlorine (ClCl) -> N#Cc1ccc(-c2cccc(C#CCCl)c2)cc1 + hydrogen chloride (Cl)", "reaction_enthalpy_kj_per_mol": -99.1, "delta_g_kj_per_mol": -94.2, "log10_k": 16.5}
{"reaction": "CC#Cc1cccc(-c2ccc(C#N)cc2)c1 + chlorine (ClCl) -> CC#Cc1cccc(-c2ccc(C#N)cc2)c1Cl + hydrogen chloride (Cl)", "reaction_enthalpy_kj_per_mol": -111.4, "delta_g_kj_per_mol": -108.2, "log10_k": 19.0}
{"reaction": "CC#Cc1cccc(-c2ccc(OC)cc2)c1 + hydrogen ([H][H]) -> CC=Cc1cccc(-c2ccc(OC)cc2)c1", "reaction_enthalpy_kj_per_mol": -162.5, "delta_g_kj_per_mol": -122.6, "log10_k": 21.5}
{"reaction": "CC#Cc1cccc(-c2ccc(OC)cc2)c1 + chlorine (ClCl) -> CC#Cc1cccc(-c2ccc(OCCl)cc2)c1 + hydrogen chloride (Cl)", "reaction_enthalpy_kj_per_mol": -126.2, "delta_g_kj_per_mol": -122.1, "log10_k": 21.4}
{"reaction": "CC#Cc1cccc(-c2ccc(OC)cc2)c1 + chlorine (ClCl) -> COc1ccc(-c2cccc(C#CCCl)c2)cc1 + hydrogen chloride (Cl)", "reaction_enthalpy_kj_per_mol": -100.7, "delta_g_kj_per_mol": -95.6, "log10_k": 16.7}
{"reaction": "CC#Cc1cccc(-c2ccc(OC)cc2)c1 + chlorine (ClCl) -> CC#Cc1cccc(-c2ccc(OC)c(Cl)c2)c1 + hydrogen chloride (Cl)", "reaction_enthalpy_kj_per_mol": -116.0, "delta_g_kj_per_mol": -112.8, "log10_k": 19.8}
{"reaction": "CC#Cc1cccc(-c2ccco2)c1 + hydrogen ([H][H]) -> CC=Cc1cccc(-c2ccco2)c1", "reaction_enthalpy_kj_per_mol": -163.1, "delta_g_kj_per_mol": -123.0, "log10_k": 21.5}
{"reaction": "CC#Cc1cccc(-c2ccco2)c1 + chlorine (ClCl) -> CC#Cc1cc(-c2ccco2)ccc1Cl + hydrogen chloride (Cl)", "reaction_enthalpy_kj_per_mol": -120.0, "delta_g_kj_per_mol": -117.8, "log10_k": 20.6}
{"reaction": "CC#Cc1cccc(-c2ccco2)c1 + nitric acid (O[N+](=O)[O-]) -> CC#Cc1cccc(-c2ccc([N+](=O)[O-])o2)c1 + water (O)", "reaction_enthalpy_kj_per_mol": -109.3, "delta_g_kj_per_mol": -102.3, "log10_k": 17.9}
{"reaction": "CC#Cc1cccc(-c2ccco2)c1 + chlorine (ClCl) -> CC#Cc1cccc(-c2occc2Cl)c1 + hydrogen chloride (Cl)", "reaction_enthalpy_kj_per_mol": -107.6, "delta_g_kj_per_mol": -103.8, "log10_k": 18.2}
{"reaction": "CC#Cc1cccc(C=O)c1 + hydrogen cyanide (C#N) -> CC#Cc1cccc(C(O)C#N)c1", "reaction_enthalpy_kj_per_mol": -37.4, "delta_g_kj_per_mol": 8.4, "log10_k": -1.5}
{"reaction": "CC#Cc1cccc(C=O)c1 + nitric acid (O[N+](=O)[O-]) -> CC#Cc1cc(C=O)ccc1[N+](=O)[O-] + water (O)", "reaction_enthalpy_kj_per_mol": -104.1, "delta_g_kj_per_mol": -98.3, "log10_k": 17.2}
{"reaction": "CC#Cc1cccc(C=O)c1 + methane (C) -> formaldehyde (C=O) + CC#Cc1cccc(C)c1", "reaction_enthalpy_kj_per_mol": 51.6, "delta_g_kj_per_mol": 43.5, "log10_k": -7.6}
{"reaction": "CC#Cc1cccc(C=O)c1 + chlorine (ClCl) -> O=Cc1cccc(C#CCCl)c1 + hydrogen chloride (Cl)", "reaction_enthalpy_kj_per_mol": -98.5, "delta_g_kj_per_mol": -94.1, "log10_k": 16.5}
{"reaction": "CC(=O)Cc1cccc(Br)c1 + methane (C) -> ethane (CC) + O=CCc1cccc(Br)c1", "reaction_enthalpy_kj_per_mol": 43.1, "delta_g_kj_per_mol": 39.7, "log10_k": -7.0}
{"reaction": "CC(=O)Cc1cccc(Br)c1 + chlorine (ClCl) -> CC(=O)Cc1cc(Br)ccc1Cl + hydrogen chloride (Cl)", "reaction_enthalpy_kj_per_mol": -122.3, "delta_g_kj_per_mol": -119.1, "log10_k": 20.9}
{"reaction": "CC(=O)Cc1cccc(Br)c1 + hydrogen chloride (Cl) -> CC(=O)Cc1cccc(Cl)c1 + hydrogen bromide (Br)", "reaction_enthalpy_kj_per_mol": 4.6, "delta_g_kj_per_mol": 4.3, "log10_k": -0.7}
{"reaction": "CC(=O)Cc1cccc(Br)c1 + methanol (CO) -> COC(C)(O)Cc1cccc(Br)c1", "reaction_enthalpy_kj_per_mol": -44.1, "delta_g_kj_per_mol": 14.5, "log10_k": -2.5}